Geometry (computed, gas phase, Å, at the energy minimum)

31
C14H13ClN2O
C 0.2308 -0.3710 -1.8896
C -3.8106 1.1343 0.8944
H -0.5815 -0.7745 -0.0675
H 0.8073 -2.6753 0.3618
H -0.7909 2.2535 -0.1141
H -3.3491 -0.6563 -1.9277
C -4.0780 0.2255 -0.1197
C 3.1655 -0.2603 -0.0595
H -5.0027 -0.3321 -0.1131
C 1.2341 -1.8748 -0.2402
O 1.1589 -0.5148 -2.6674
C 4.0620 0.4505 0.7271
C 3.2364 -0.4450 2.6472
H -2.4424 2.5717 1.7020
C -3.1442 0.0513 -1.1351
H -1.3967 0.1371 -3.1227
H -0.4752 1.4993 -2.5319
C -1.7109 1.6829 -0.1191
C 2.2983 -1.1990 1.9497
C -0.9311 0.5566 -2.2308
Cl -4.9659 1.3612 2.1623
C 2.2536 -1.1098 0.5638
N 0.1522 -1.0265 -0.7065
H 1.6170 -1.8462 2.4866
H 1.6996 -2.3098 -1.1222
H 3.2871 -0.5019 3.7270
H 3.1677 -0.1569 -1.1358
N 4.1114 0.3730 2.0614
H 4.7807 1.1153 0.2658
C -1.9524 0.7747 -1.1517
C -2.6309 1.8673 0.9056

Structure: O=C(Cc1ccc(Cl)cc1)NCc1ccncc1

25
C10H11ClFNO
H -0.1968 0.5093 -0.7534
C 1.2926 -1.0281 0.8640
N -1.2011 0.4659 -0.7612
H -1.3821 0.4666 2.3263
H 0.8388 -1.9691 0.5813
H 2.9441 2.3231 1.8429
C -1.9946 -0.8312 -2.6964
H -2.8963 0.8971 -1.8541
F 4.5318 0.5554 0.8413
C 3.2156 0.3685 1.0264
C -1.8300 -0.0366 0.3303
H 0.5024 1.9809 2.1882
C 0.4995 -0.0193 1.4149
H -2.5206 -0.7634 -3.6439
C -1.8876 0.5254 -2.0300
O -3.0183 -0.3103 0.3331
C -0.9798 -0.2209 1.5820
C 2.4664 1.3929 1.5739
H -1.1987 -1.2272 1.9387
H -1.3599 1.2223 -2.6775
C 1.1037 1.1883 1.7628
H -2.4937 -1.5410 -2.0445
H 3.2769 -1.6167 0.2384
C 2.6554 -0.8433 0.6639
Cl -0.3679 -1.4886 -3.0473

Structure: O=C(Cc1ccc(F)cc1)NCCCl

24
C9H9ClN2O3
H -1.3674 -0.6184 -0.0986
N -1.9938 -0.7363 0.6789
H 1.1130 2.0484 -2.2098
C 1.4811 -0.6054 0.5760
C 0.5615 0.4315 0.7416
H -3.7961 -1.4265 1.3590
C 0.4309 1.3876 -0.2687
H 1.5914 -1.3496 1.3531
C -3.3143 -1.1821 0.4209
Cl -4.3269 0.0906 -0.3595
C 1.1996 1.3167 -1.4223
C 2.1033 0.2737 -1.5490
H 2.9805 -1.4836 -0.7094
H -0.2782 2.1959 -0.1501
H -0.4618 1.5359 2.2685
C -1.6919 -0.1122 1.8597
H 0.1818 0.0023 2.8090
O -2.4670 -0.0634 2.7899
H -3.3112 -2.0218 -0.2628
C 2.2612 -0.6927 -0.5688
C -0.2999 0.5010 1.9685
O 2.7610 1.0513 -3.6154
O 3.7184 -0.7340 -2.8467
N 2.9247 0.1909 -2.7641

Structure: O=C(Cc1ccc([N+](=O)[O-])cc1)NCCl